Distorted molecules: calculated forces (eV/Å, ±0.009) and positions (Å); atoms in the order of the SMILES, hydrogens last

**CC(=O)OOC(=O)CCF**

Energy above the relaxed shape: 0.350 eV

atom Fx Fy Fz x y z
C1 0.953 -0.410 0.389 -0.106 -2.446 2.497
C2 -0.355 1.133 -1.033 -0.622 -1.404 1.597
O3 0.837 -1.434 -0.542 -1.237 -0.405 1.880
O4 -0.454 0.659 1.704 -0.221 -1.738 0.253
O5 -0.027 0.899 -0.895 -0.687 -0.706 -0.585
C6 2.430 -1.901 2.305 0.139 0.415 -0.566
O7 -2.644 0.468 -1.986 1.156 0.440 0.136
C8 1.340 -0.011 1.504 -0.432 1.456 -1.473
C9 2.130 -0.501 0.180 0.682 2.236 -2.063
F10 -0.700 0.472 0.312 1.407 1.416 -2.964
H11 -0.193 0.052 0.367 -0.779 -2.567 3.325
H12 -0.514 0.014 -0.095 0.886 -2.130 2.867
H13 -0.121 0.013 -0.253 0.050 -3.404 2.015
H14 -1.013 -0.482 -0.906 -1.032 1.014 -2.209
H15 -0.570 0.388 -0.021 -0.983 2.088 -0.796
H16 -0.740 -0.224 -0.180 1.445 2.560 -1.327
H17 -0.356 0.866 -0.850 0.322 3.083 -2.577

**C#C[C@@H]1C[C@@H]1/C=C\[Si](C)(C)C**

Energy above the relaxed shape: 4.325 eV

atom Fx Fy Fz x y z
C1 0.099 10.869 -6.591 -2.215 4.017 -0.728
C2 0.213 -8.819 5.197 -2.218 2.990 -0.274
C3 -4.488 -6.046 -1.074 -2.217 1.881 0.567
C4 -2.697 2.242 7.669 -1.529 1.635 1.790
C5 0.820 5.132 -1.487 -0.991 0.863 0.750
C6 -0.626 -2.387 -0.114 0.225 1.364 0.176
C7 4.649 -2.694 -2.929 1.108 0.564 -0.333
Si8 4.608 0.403 3.137 1.029 -1.365 -0.530
C9 1.417 6.700 -0.472 1.013 -2.163 1.263
C10 -2.910 4.512 -0.307 2.752 -2.010 -1.279
C11 -2.721 0.777 -2.370 -0.308 -1.993 -1.411
H12 -0.057 -0.730 1.189 -2.191 4.834 -1.463
H13 2.491 2.500 -0.629 -3.227 1.132 0.568
H14 1.640 1.361 -2.897 -2.149 1.087 2.739
H15 1.169 -0.614 -0.050 -1.193 2.591 2.201
H16 -0.762 -4.985 -0.318 -1.258 -0.064 0.897
H17 0.130 3.417 0.142 0.344 2.352 0.029
H18 -2.591 -0.416 1.379 2.130 0.952 -0.866
H19 -1.425 -0.548 -1.028 1.900 -1.744 1.881
H20 0.186 -5.505 -0.001 1.056 -3.133 1.315
H21 -0.527 0.114 0.562 0.112 -1.814 1.729
H22 0.432 -2.768 -0.298 2.781 -3.016 -1.406
H23 1.415 -0.122 1.445 3.465 -1.534 -0.681
H24 -0.142 -0.622 -0.558 2.888 -1.417 -2.188
H25 0.489 -0.109 -0.333 -0.377 -1.592 -2.422
H26 -0.464 -0.566 0.593 -1.234 -1.576 -1.038
H27 -0.348 -1.101 0.143 -0.275 -3.047 -1.490

**[SiH3]/C=C\[C@@H]1C[C@H]1C1CC1**

Energy above the relaxed shape: 1.470 eV

atom Fx Fy Fz x y z
Si1 -0.771 -2.821 0.164 1.561 3.094 -0.565
C2 -0.092 0.422 0.630 0.416 2.804 0.866
C3 -1.193 -1.576 2.108 -0.041 1.632 1.298
C4 3.198 2.261 4.204 0.143 0.243 0.691
C5 0.802 3.785 -4.435 0.110 0.006 -0.722
C6 -4.323 -3.647 0.708 -0.931 -0.466 0.114
C7 -1.855 1.261 2.911 -1.083 -1.985 0.338
C8 0.354 2.998 -2.591 -1.227 -2.930 -0.804
C9 0.685 1.285 -0.816 -0.004 -2.950 0.024
H10 1.461 2.299 0.388 2.223 4.248 -0.281
H11 -0.352 0.542 0.176 2.519 1.938 -0.770
H12 -0.402 0.224 -0.915 0.790 3.213 -1.763
H13 0.360 -0.127 -0.685 0.142 3.618 1.562
H14 0.974 -0.104 -2.274 -0.596 1.625 2.348
H15 -0.650 0.352 -0.526 0.883 -0.345 1.285
H16 0.362 -0.930 -0.197 0.862 -0.564 -1.198
H17 0.255 -1.521 1.028 -0.117 0.931 -1.371
H18 0.498 -0.313 -0.492 -1.900 0.059 0.159
H19 1.368 0.284 -2.480 -1.707 -2.195 1.342
H20 -1.756 -2.158 0.126 -1.924 -3.652 -0.657
H21 0.361 -1.141 2.185 -1.256 -2.436 -1.868
H22 0.239 -0.601 0.258 0.849 -2.463 -0.439
H23 0.476 -0.771 0.525 0.124 -3.756 0.685

**CP(C)C/C(O)=C\[N+](=O)[O-]**

Energy above the relaxed shape: 5.979 eV

atom Fx Fy Fz x y z
C1 3.488 9.118 -1.177 2.244 1.135 0.799
P2 0.423 -6.712 -2.575 1.379 -0.213 0.541
C3 3.658 0.767 2.095 1.331 -0.362 -1.357
C4 -4.081 -1.205 1.549 -0.165 0.394 0.852
C5 -3.460 -4.185 -1.795 -1.158 -0.707 0.731
O6 4.115 0.747 2.380 -1.006 -1.876 1.415
C7 7.566 5.833 2.696 -2.329 -0.985 -0.167
N8 -8.250 1.984 -5.128 -2.538 0.003 -1.039
O9 2.395 -0.112 1.116 -2.019 1.064 -1.284
O10 4.076 -1.474 2.856 -3.874 -0.044 -1.812
H11 -0.551 -0.442 2.701 3.190 1.122 0.099
H12 -0.262 -2.204 2.350 1.924 2.124 0.007
H13 1.125 -1.364 -3.353 2.148 1.602 1.959
H14 -1.546 0.539 0.228 2.431 -0.575 -1.631
H15 -0.405 0.201 -0.623 1.033 0.604 -1.718
H16 -1.413 -1.170 -0.611 0.820 -1.211 -1.662
H17 -0.383 0.683 -0.228 -0.136 0.633 1.924
H18 -0.206 2.041 -0.563 -0.528 1.083 0.158
H19 -3.627 0.452 -2.015 -0.017 -1.914 1.917
H20 -2.662 -3.496 0.098 -2.893 -1.781 -0.059

**C=C[C@@H](C#CC)C[C@@H](Cl)C=C**

Energy above the relaxed shape: 1.760 eV

atom Fx Fy Fz x y z
C1 6.641 5.664 1.460 -0.353 0.725 -2.753
C2 -0.681 0.263 -1.780 0.378 0.548 -1.619
C3 0.104 -0.041 2.038 0.072 -0.592 -0.705
C4 -3.979 2.464 -1.049 1.287 -1.421 -0.422
C5 4.029 -2.626 0.650 2.244 -2.069 -0.225
C6 -1.684 -2.443 -1.703 3.496 -2.853 -0.037
C7 1.408 -1.051 -0.441 -0.444 -0.017 0.690
C8 -1.204 -1.611 2.177 -1.660 0.840 0.568
Cl9 0.281 0.605 0.401 -3.013 -0.274 -0.063
C10 0.715 -11.330 -0.884 -2.084 1.465 1.903
C11 -0.318 9.452 0.353 -2.273 2.650 2.101
H12 -5.487 -4.351 -1.627 -1.095 0.195 -3.002
H13 -0.206 -1.233 1.412 -0.124 1.571 -3.495
H14 -0.490 -0.625 -0.080 1.200 1.244 -1.370
H15 0.543 0.091 -0.459 -0.775 -1.208 -1.036
H16 -0.099 2.013 -0.163 3.307 -4.008 -0.045
H17 0.941 0.721 1.471 3.911 -2.714 0.906
H18 -0.099 0.323 0.375 4.206 -2.706 -0.857
H19 -0.176 0.112 0.193 0.392 0.574 1.077
H20 -0.158 0.761 -0.374 -0.575 -0.890 1.371
H21 0.274 1.601 -1.540 -1.580 1.549 -0.175
H22 0.436 1.748 -1.588 -2.282 0.642 2.724
H23 -0.197 0.298 0.081 -2.528 3.019 3.077
H24 -0.595 -0.805 1.079 -2.024 3.407 1.295

**C=C(C)[C@@H]1C(=O)N[C@H]1c1ccc(C#N)cc1**

Energy above the relaxed shape: 9.542 eV

atom Fx Fy Fz x y z
C1 -4.880 -3.903 0.997 1.890 2.992 0.010
C2 7.511 5.599 2.281 0.797 2.273 -0.791
C3 -6.152 4.367 0.079 0.212 2.986 -1.866
C4 -6.743 -6.859 -3.642 1.116 0.969 -0.977
C5 6.632 3.462 -6.775 0.752 0.201 -2.374
O6 -3.803 -1.754 4.552 1.508 0.436 -3.449
N7 2.040 -0.304 -0.103 -0.421 -0.419 -2.221
C8 -3.331 -0.740 4.211 -0.392 0.108 -0.843
C9 1.916 -1.160 -7.017 -0.469 -0.883 0.447
C10 0.455 11.918 -9.839 -1.315 -0.659 1.493
C11 1.476 -12.098 9.786 -1.298 -1.313 2.478
C12 -7.452 4.507 11.378 -0.594 -2.738 2.430
C13 0.749 5.441 -7.223 -0.716 -3.693 3.640
N14 -0.464 -3.373 4.765 -0.794 -4.319 4.556
C15 7.071 -6.969 -9.488 0.031 -2.916 1.413
C16 -0.423 2.009 0.608 0.129 -2.117 0.269
H17 0.870 -0.159 0.188 1.596 4.034 0.180
H18 0.111 2.403 -2.145 2.158 2.234 0.927
H19 -0.242 -0.393 0.752 0.551 2.900 -2.913
H20 2.055 -0.544 -1.429 -0.975 2.820 -1.691
H21 1.650 -2.088 -0.637 -0.028 4.134 -1.591
H22 2.442 -1.208 1.860 1.690 0.385 -0.390
H23 0.592 1.295 2.130 -0.868 -1.053 -2.960
H24 0.772 0.094 0.337 -1.285 0.765 -0.769
H25 -0.664 -1.834 0.623 -1.607 0.455 1.431
H26 -1.792 0.735 3.100 -1.887 -1.151 3.270
H27 -0.345 1.391 0.195 0.493 -3.955 1.288
H28 -0.048 0.165 0.455 0.642 -2.431 -0.640

**C=C(CO/C=C\OC(F)(F)F)[Si](C)(C)C**

Energy above the relaxed shape: 0.421 eV

atom Fx Fy Fz x y z
C1 -0.734 -1.751 -1.842 -0.010 2.684 1.209
C2 0.573 1.090 1.101 -0.090 1.760 0.201
C3 -0.908 0.034 -1.297 -1.401 1.564 -0.471
O4 0.429 1.857 -0.936 -1.772 0.151 -0.521
C5 -0.510 -2.748 1.764 -2.147 -0.291 0.658
C6 -0.665 2.260 2.101 -2.276 -1.627 0.875
O7 0.202 -1.390 -0.995 -2.069 -2.506 -0.122
C8 1.307 0.398 -0.091 -1.799 -3.774 0.259
F9 -0.059 0.033 0.096 -1.621 -4.495 -0.830
F10 -0.263 -0.111 0.267 -2.756 -4.316 0.984
F11 -0.908 -0.051 -0.424 -0.648 -3.830 0.992
Si12 -1.179 -0.074 -0.163 1.435 0.799 -0.405
C13 0.389 0.013 0.423 1.295 -0.980 0.125
C14 0.860 -2.576 0.327 1.436 0.949 -2.268
C15 1.460 1.451 0.556 2.925 1.568 0.305
H16 1.107 0.318 0.609 0.897 2.878 1.696
H17 -0.482 0.404 0.206 -0.884 3.197 1.543
H18 0.440 -0.482 -0.005 -2.223 2.160 -0.013
H19 0.271 -0.214 0.810 -1.395 1.858 -1.549
H20 0.108 0.105 -0.483 -2.357 0.362 1.507
H21 0.347 0.169 -0.910 -2.647 -1.990 1.854
H22 -0.253 0.065 -0.470 1.242 -1.071 1.224
H23 -0.205 -0.003 0.110 0.466 -1.495 -0.348
H24 0.208 -0.102 -0.161 2.202 -1.509 -0.156
H25 0.051 1.489 -0.595 1.479 1.934 -2.614
H26 -0.232 0.206 -0.024 0.577 0.421 -2.679
H27 -0.588 0.713 0.307 2.311 0.363 -2.666
H28 -0.239 -0.145 -0.416 3.002 1.535 1.408
H29 -0.442 0.206 0.034 3.852 1.087 -0.063
H30 -0.090 -1.159 0.097 2.999 2.669 0.049

**CCC/C=N/C**

Energy above the relaxed shape: 0.360 eV

atom Fx Fy Fz x y z
C1 -0.048 -0.039 0.112 1.711 2.040 1.016
C2 -1.587 -0.538 5.701 1.226 0.828 0.235
C3 -0.042 -0.038 0.107 -0.291 0.662 0.320
C4 0.008 0.021 -0.005 -0.770 -0.487 -0.505
N5 -0.001 0.003 0.013 -1.336 -1.500 0.006
C6 -0.020 0.024 -0.007 -1.739 -2.558 -0.899
H7 -0.008 0.001 -0.009 1.270 2.957 0.625
H8 0.016 0.028 0.002 1.431 1.960 2.066
H9 0.028 0.003 -0.006 2.793 2.140 0.965
H10 1.692 0.564 -5.997 1.487 0.910 -0.687
H11 -0.034 -0.001 0.109 1.702 -0.077 0.615
H12 -0.022 0.011 -0.012 -0.602 0.502 1.351
H13 0.004 0.000 -0.001 -0.768 1.579 -0.039
H14 -0.004 -0.009 -0.004 -0.590 -0.425 -1.588
H15 0.009 -0.003 -0.001 -2.814 -2.712 -0.808
H16 0.003 -0.002 -0.011 -1.496 -2.345 -1.946
H17 0.010 -0.023 0.009 -1.252 -3.484 -0.601